## Tautomers, calculated (isolated molecules, 298.15 K, from a machine-learned potential, ±0.5 kcal/mol)

tautomer A	tautomer B	ΔH (A to B) (kcal/mol)	ΔG (A to B) (kcal/mol)
C=CC1CC(CN)=C(O)O1	C=CC1CC(CN)C(=O)O1	-22.3	-22.3